## Calculated binding of pairs of molecules (gas phase, best geometry found, against the relaxed molecules far apart, ±0.1 kcal/mol)

| pair | energy gained on contact (kcal/mol) |
| --- | --- |
| C=C with O=C=O | 1.7 |
| CCBCN with CBr | 3.2 |
| ClC/C=C/Br with ClC(Cl)Cl | 4.0 |
| C1O[C@@H]1N1CC1 with C=O | 4.5 |
| C[C@@H](Cl)CC=O with Cc1ccccc1 | 4.5 |
| c1cnc[nH]1 with FC(F)F | 5.7 |
| O[C@@H](Cl)Br with Clc1ccccc1 | 6.0 |
| N#CC[C@@H](O)Cl with Clc1ccccc1 | 6.6 |
| Oc1ccccc1 with Nc1ccccc1 | 8.8 |
| CCC[S@@](C)=O with Br | 9.9 |
| OC=S with Oc1ccccc1 | 10.2 |
| NC(N)=S with F | 12.0 |

9
C=C and O=C=O, energy gained on contact 1.7 kcal/mol
C 1.155 0.564 0.070
C 1.018 -0.689 -0.359
H 1.125 1.400 -0.614
H 1.298 0.791 1.117
H 1.048 -1.525 0.325
H 0.871 -0.914 -1.405
O -2.040 1.105 0.893
C -2.167 0.124 0.288
O -2.308 -0.857 -0.316

20
CCBCN and CBr, energy gained on contact 3.2 kcal/mol
C 2.943 -0.457 -1.405
C 1.899 -1.156 -0.534
B 1.080 -0.235 0.424
C -0.380 -0.596 0.834
N -1.005 0.307 1.802
H 3.619 0.140 -0.794
H 2.470 0.216 -2.119
H 3.541 -1.170 -1.972
H 2.416 -1.839 0.159
H 1.254 -1.802 -1.134
H 1.603 0.741 0.885
H -0.969 -0.576 -0.094
H -0.401 -1.657 1.131
H -1.869 -0.080 2.155
H -0.395 0.457 2.593
C -3.056 1.705 -0.419
Br -4.084 0.092 -0.092
H -2.746 1.684 -1.457
H -2.212 1.679 0.262
H -3.708 2.547 -0.224

14
ClC/C=C/Br and ClC(Cl)Cl, energy gained on contact 4.0 kcal/mol
Cl -2.007 0.865 0.654
C -0.986 1.382 -0.714
C -0.396 0.251 -1.491
C -0.640 -1.036 -1.284
Br 0.153 -2.377 -2.336
H -1.614 2.000 -1.351
H -0.199 2.004 -0.293
H 0.281 0.551 -2.282
H -1.298 -1.414 -0.519
Cl 2.197 0.749 1.011
C 1.232 -0.427 1.906
Cl 1.516 -0.272 3.634
Cl 1.571 -2.060 1.352
H 0.188 -0.214 1.714